**Conformers, computed (gas phase, atoms numbered as in the SMILES, hydrogens last, ±0.4 kJ/mol)**

**C=CO[C@@H](/C=C\c1ccncc1)CC**

conformer: shape | relative energy (kJ/mol)
1: C1-C2-O3-C4 0°; C2-O3-C4-C5 78°; O3-C4-C5-C6 -133°; C5-C6-C7-C8 -42°; O3-C4-C13-C14 65° | 0.00
2: C1-C2-O3-C4 -2°; C2-O3-C4-C5 158°; O3-C4-C5-C6 -100°; C5-C6-C7-C8 40°; O3-C4-C13-C14 173° | 4.54
3: C1-C2-O3-C4 -169°; C2-O3-C4-C5 74°; O3-C4-C5-C6 -130°; C5-C6-C7-C8 140°; O3-C4-C13-C14 63° | 6.58
4: C1-C2-O3-C4 167°; C2-O3-C4-C5 163°; O3-C4-C5-C6 -97°; C5-C6-C7-C8 41°; O3-C4-C13-C14 175° | 9.71
5: C1-C2-O3-C4 -2°; C2-O3-C4-C5 74°; O3-C4-C5-C6 14°; C5-C6-C7-C8 -133°; O3-C4-C13-C14 63° | 11.23

**C=C[C@@H]1Cc2ncncc2S1**

conformer: shape; relative energy (kJ/mol)
1: C1-C2-C3-C4 -128°; 0.00
2: C1-C2-C3-C4 -125°; 1.37
3: C1-C2-C3-C4 4°; 1.39
4: C1-C2-C3-C4 115°; 4.10
5: C1-C2-C3-C4 113°; 6.15

**CC(=O)CC(=O)CN**

conformer: shape | relative energy (kJ/mol)
1: C1-C2-C4-C5 88°; C2-C4-C5-O6 -84°; C4-C5-C7-N8 -173°; C5-C7-N8-H16 -51° | 0.00
2: C1-C2-C4-C5 -173°; C2-C4-C5-O6 103°; C4-C5-C7-N8 16°; C5-C7-N8-H16 -165° | 2.13
3: C1-C2-C4-C5 -163°; C2-C4-C5-O6 99°; C4-C5-C7-N8 173°; C5-C7-N8-H16 46° | 3.09
4: C1-C2-C4-C5 78°; C2-C4-C5-O6 -21°; C4-C5-C7-N8 176°; C5-C7-N8-H16 54° | 4.27
5: C1-C2-C4-C5 -94°; C2-C4-C5-O6 105°; C4-C5-C7-N8 -22°; C5-C7-N8-H16 -62°; hydrogen bond N8-H···O3 2.29 Å | 7.41

**CC(C)c1nc(S(C)(=O)=O)cs1**

1: C1-C2-C4-N5 66°; N5-C6-S7-C8 58° | 0.00
2: C1-C2-C4-N5 -140°; N5-C6-S7-C8 -56° | 0.84
3: C1-C2-C4-N5 -102°; N5-C6-S7-C8 57° | 0.96
4: C1-C2-C4-N5 -115°; N5-C6-S7-C8 -57° | 1.08

**NC(=O)/C(O)=C\C(=O)Cc1ccc(N)cc1**

1: H17-N1-C2-O3 1°; N1-C2-C4-O5 -179°; C2-C4-O5-H19 0°; C4-C6-C7-O8 -2°; C6-C7-C9-C10 67°; hydrogen bond N1-H···O8 1.69 Å; hydrogen bond O5-H···O3 1.81 Å | 0.00
2: H17-N1-C2-O3 0°; N1-C2-C4-O5 -180°; C2-C4-O5-H19 0°; C4-C6-C7-O8 -2°; C6-C7-C9-C10 68°; hydrogen bond N1-H···O8 1.69 Å; hydrogen bond O5-H···O3 1.81 Å | 0.23
3: H17-N1-C2-O3 180°; N1-C2-C4-O5 -179°; C2-C4-O5-H19 0°; C4-C6-C7-O8 -2°; C6-C7-C9-C10 68°; hydrogen bond N1-H···O8 1.69 Å; hydrogen bond O5-H···O3 1.81 Å | 0.32

**N#Cc1cc([C@@](C#N)(OC(N)=O)c2ccccc2)no1**

1: C4-C5-C6-C7 26°; C5-C6-O9-C10 -59°; C6-O9-C10-N11 178°; O9-C10-N11-H22 -172°; C5-C6-C13-C14 119° | 0.00
2: C4-C5-C6-C7 23°; C5-C6-O9-C10 -58°; C6-O9-C10-N11 178°; O9-C10-N11-H22 -13°; C5-C6-C13-C14 112° | 0.10
3: C4-C5-C6-C7 46°; C5-C6-O9-C10 -177°; C6-O9-C10-N11 -173°; O9-C10-N11-H22 -168°; C5-C6-C13-C14 121° | 3.51
4: C4-C5-C6-C7 41°; C5-C6-O9-C10 -177°; C6-O9-C10-N11 -173°; O9-C10-N11-H22 -168°; C5-C6-C13-C14 118° | 3.52
5: C4-C5-C6-C7 -160°; C5-C6-O9-C10 -61°; C6-O9-C10-N11 -178°; O9-C10-N11-H22 169°; C5-C6-C13-C14 -109° | 6.15